Conformers of c1cncc(OC[C@@H]2CCCN2)c1, calculated (gas phase, atoms numbered as in the SMILES, hydrogens last, from a machine-learned potential, ±0.4 kJ/mol)

{"conformer": "1", "shape": "C4-C5-O6-C7 -179°; C5-O6-C7-C8 -180°; O6-C7-C8-C9 -179°", "relative_energy_kj_per_mol": 0.0}
{"conformer": "2", "shape": "C4-C5-O6-C7 0°; C5-O6-C7-C8 180°; O6-C7-C8-C9 -178°", "relative_energy_kj_per_mol": 0.3}
{"conformer": "3", "shape": "C4-C5-O6-C7 -179°; C5-O6-C7-C8 179°; O6-C7-C8-C9 61°", "relative_energy_kj_per_mol": 2.7}
{"conformer": "4", "shape": "C4-C5-O6-C7 -2°; C5-O6-C7-C8 -178°; O6-C7-C8-C9 60°", "relative_energy_kj_per_mol": 3.0}
{"conformer": "5", "shape": "C4-C5-O6-C7 1°; C5-O6-C7-C8 -179°; O6-C7-C8-C9 179°", "relative_energy_kj_per_mol": 3.2}